Bond strengths of CS(=O)(=O)c1cccc(OCCN)c1 (calculated, isolated molecules, 298.15 K, machine-learned potential, ±0.6 kcal/mol)

bond: radicals formed; bond dissociation enthalpy (kcal/mol)
C-O: CS(=O)(=O)c1cccc([O])c1 + [CH2]CN; 71.2
C-S: methyl radical, [CH3] + NCCOc1cccc([S](=O)=O)c1; 71.7
C-C: [CH2]Oc1cccc(S(C)(=O)=O)c1 + [CH2]N; 82.2
C-S: C[S](=O)=O + NCCOc1c[c]ccc1; 83.1
C-N: [CH2]COc1cccc(S(C)(=O)=O)c1 + amino radical, [NH2]; 87.1
C-H: CS(=O)(=O)c1cccc(OC[CH]N)c1 + hydrogen atom, [H]; 92.3
C-H: CS(=O)(=O)c1cccc(O[CH]CN)c1 + hydrogen atom, [H]; 97.1
N-H: CS(=O)(=O)c1cccc(OCC[NH])c1 + hydrogen atom, [H]; 101.1
C-O: CS(=O)(=O)c1c[c]ccc1 + NCC[O]; 103.0
C-H: [CH2]S(=O)(=O)c1cccc(OCCN)c1 + hydrogen atom, [H]; 104.3
C-H: CS(=O)(=O)c1c[c]cc(OCCN)c1 + hydrogen atom, [H]; 112.8
C-H: CS(=O)(=O)c1cc[c]c(OCCN)c1 + hydrogen atom, [H]; 113.2
C-H: CS(=O)(=O)c1[c]c(OCCN)ccc1 + hydrogen atom, [H]; 114.3
C-H: CS(=O)(=O)c1[c]ccc(OCCN)c1 + hydrogen atom, [H]; 115.4